**Computed bonds broken and formed (gas phase, 298.15 K, bond dissociation enthalpies in kcal/mol, from a machine-learned potential, ±0.4 kcal/mol)**

C=CCF + BrBr -> FCBr + C=CBr: ΔH -1.9 kcal/mol
  broken: C-C in C=CCF 101.7, Br-Br in BrBr 46.0
  formed: C-Br in FCBr 69.8, C-Br in C=CBr 79.8